Electron affinities of radicals (computed, gas phase, 298.15 K, machine-learned potential, ±2 kJ/mol)

| radical | anion | electron affinity (kJ/mol) |
| --- | --- | --- |
| C1C[N]C2CC2C1 | C1C[N-]C2CC2C1 | 60 |
| O[N]C1CCC(O)NC1 | O[N-]C1CCC(O)NC1 | 61 |
| [O]NC1CCC(O)NC1 | [O-]NC1CCC(O)NC1 | 86 |
| ONC1CCC(O)[N]C1 | ONC1CCC(O)[N-]C1 | 136 |
| [CH2]C(=O)C=CCSC | [CH2-]C(=O)C=CCSC | 208 |
| [O]C1CCC(NO)CN1 | [O-]C1CCC(NO)CN1 | 211 |